## Conformers of COC(=O)c1nc(C(=O)O)c2c(CO)c(F)cc(S)c2n1, calculated (gas phase, atoms numbered as in the SMILES, hydrogens last, from a machine-learned potential, ±0.1 kcal/mol)

conformer  shape                                                                                                                          ΔE (kcal/mol)
1          C1-O2-C3-O4 0°; O2-C3-C5-N6 -169°; N6-C7-C8-O9 146°; C7-C8-O10-H25 8°; C11-C12-C13-O14 -39°; hydrogen bond O10-H···N6 2.05 Å   0.00
2          C1-O2-C3-O4 0°; O2-C3-C5-N6 -178°; N6-C7-C8-O9 159°; C7-C8-O10-H25 5°; C11-C12-C13-O14 -121°; hydrogen bond O10-H···N6 1.95 Å  2.07
3          C1-O2-C3-O4 0°; O2-C3-C5-N6 -1°; N6-C7-C8-O9 122°; C7-C8-O10-H25 173°; C11-C12-C13-O14 -46°                                    2.13